## Calculated conformers (isolated molecules, atoms numbered as in the SMILES, hydrogens last, machine-learned potential, ±0.1 kcal/mol)

### C=C(C=O)CO/C=C\C(C)C

| conformer | shape | energy above the lowest (kcal/mol) |
| --- | --- | --- |
| 1 | C1-C2-C3-O4 -180°; C1-C2-C5-O6 -1°; C2-C5-O6-C7 179°; C5-O6-C7-C8 164°; C7-C8-C9-C10 -114° | 0.00 |
| 2 | C1-C2-C3-O4 174°; C1-C2-C5-O6 107°; C2-C5-O6-C7 -72°; C5-O6-C7-C8 155°; C7-C8-C9-C10 109° | 1.69 |
| 3 | C1-C2-C3-O4 180°; C1-C2-C5-O6 2°; C2-C5-O6-C7 180°; C5-O6-C7-C8 175°; C7-C8-C9-C10 116° | 1.97 |
| 4 | C1-C2-C3-O4 -173°; C1-C2-C5-O6 -103°; C2-C5-O6-C7 -165°; C5-O6-C7-C8 -160°; C7-C8-C9-C10 115° | 1.98 |
| 5 | C1-C2-C3-O4 180°; C1-C2-C5-O6 -2°; C2-C5-O6-C7 175°; C5-O6-C7-C8 169°; C7-C8-C9-C10 16° | 2.01 |

### C=C(C=O)CO/C=C\C(N)=O

| conformer | shape | energy above the lowest (kcal/mol) |
| --- | --- | --- |
| 1 | C1-C2-C3-O4 180°; C1-C2-C5-O6 5°; C2-C5-O6-C7 81°; C5-O6-C7-C8 -159°; C7-C8-C9-N10 1° | 0.00 |
| 2 | C1-C2-C3-O4 179°; C1-C2-C5-O6 7°; C2-C5-O6-C7 -166°; C5-O6-C7-C8 -168°; C7-C8-C9-N10 2° | 1.02 |
| 3 | C1-C2-C3-O4 178°; C1-C2-C5-O6 114°; C2-C5-O6-C7 -74°; C5-O6-C7-C8 150°; C7-C8-C9-N10 -3° | 1.08 |
| 4 | C1-C2-C3-O4 177°; C1-C2-C5-O6 90°; C2-C5-O6-C7 81°; C5-O6-C7-C8 -170°; C7-C8-C9-N10 0° | 1.58 |

### C=C(C=O)CO/C=C\CCO

| conformer | shape | energy above the lowest (kcal/mol) |
| --- | --- | --- |
| 1 | C1-C2-C3-O4 180°; C1-C2-C5-O6 0°; C2-C5-O6-C7 177°; C5-O6-C7-C8 164°; C7-C8-C9-C10 83° | 0.00 |
| 2 | C1-C2-C3-O4 -180°; C1-C2-C5-O6 -2°; C2-C5-O6-C7 169°; C5-O6-C7-C8 165°; C7-C8-C9-C10 89° | 0.03 |
| 3 | C1-C2-C3-O4 180°; C1-C2-C5-O6 -3°; C2-C5-O6-C7 179°; C5-O6-C7-C8 -169°; C7-C8-C9-C10 0° | 0.32 |
| 4 | C1-C2-C3-O4 -180°; C1-C2-C5-O6 -1°; C2-C5-O6-C7 -179°; C5-O6-C7-C8 -168°; C7-C8-C9-C10 -94° | 1.64 |
| 5 | C1-C2-C3-O4 174°; C1-C2-C5-O6 106°; C2-C5-O6-C7 170°; C5-O6-C7-C8 -149°; C7-C8-C9-C10 11° | 2.07 |

### C=C(C=O)CO/C=C/F

| conformer | shape | energy above the lowest (kcal/mol) |
| --- | --- | --- |
| 1 | C1-C2-C3-O4 -180°; C1-C2-C5-O6 1°; C2-C5-O6-C7 -180°; C5-O6-C7-C8 0° | 0.00 |
| 2 | C1-C2-C3-O4 -179°; C1-C2-C5-O6 7°; C2-C5-O6-C7 81°; C5-O6-C7-C8 -6° | 1.08 |
| 3 | C1-C2-C3-O4 180°; C1-C2-C5-O6 4°; C2-C5-O6-C7 80°; C5-O6-C7-C8 167° | 1.93 |
| 4 | C1-C2-C3-O4 -174°; C1-C2-C5-O6 -102°; C2-C5-O6-C7 -176°; C5-O6-C7-C8 -1° | 2.04 |
| 5 | C1-C2-C3-O4 -175°; C1-C2-C5-O6 -104°; C2-C5-O6-C7 72°; C5-O6-C7-C8 -140° | 3.00 |